## Computed geometry (gas phase, Å, at the energy minimum)

### COc1cc2cccc(Cl)c2[nH]1, C9H8ClNO

20
COc1cc2cccc(Cl)c2[nH]1 C9H8ClNO
C -0.991 -2.706 -1.096
H -1.451 -1.054 -2.388
O 0.903 2.482 0.988
H -1.447 -3.438 -1.747
H -0.530 1.665 -1.428
H 1.040 4.466 0.670
C 0.182 -2.224 0.952
C 0.186 -0.884 0.595
H -0.415 -4.188 0.371
C -0.212 0.992 -0.654
H 1.175 0.198 2.137
C -0.398 -0.433 -0.608
C -0.409 -3.142 0.102
C 0.628 3.603 0.159
H 1.104 3.482 -0.814
C 0.459 1.320 0.494
H -0.448 3.724 0.028
N 0.705 0.205 1.251
C -0.995 -1.368 -1.459
Cl 0.914 -2.702 2.446

Rotational constants (GHz): 1.456, 0.573, 0.412

### C1CO[C@H](/N=N/C2CCOCC2)C1, C9H16N2O2

29
C1CO[C@H](/N=N/C2CCOCC2)C1 C9H16N2O2
N 0.145 0.540 0.498
C -1.223 2.297 -0.481
H -2.204 2.319 -2.403
H -0.673 2.991 0.157
H -1.136 -3.868 2.799
H 1.165 -4.359 1.383
C 0.915 -3.543 2.058
H -0.224 1.575 -3.492
H -2.127 1.993 0.050
H 0.675 -0.366 2.570
H 2.413 -1.937 2.118
C 1.493 -2.196 1.603
H 1.269 -3.795 3.056
O -0.654 -1.905 2.560
C 0.374 -1.190 1.926
H 1.690 -2.190 0.531
H 1.193 2.637 -3.432
H 1.484 2.170 -1.027
H -0.924 0.315 -1.291
C 0.844 1.512 -1.618
H 1.430 0.640 -1.913
C -0.577 -3.252 2.100
H -1.024 -3.332 1.105
C 0.356 2.253 -2.852
H -2.154 3.897 -1.600
N -0.152 -0.651 0.659
O -0.436 3.374 -2.510
C -0.347 1.086 -0.770
C -1.589 2.986 -1.784

Rotational constants (GHz): 2.469, 0.311, 0.292

### CC(C)[C@H]1C[C@H]1/C=C\O, C8H14O

23
CC(C)[C@H]1C[C@H]1/C=C\O C8H14O
H -0.452 0.906 -2.963
H 0.865 -2.232 0.534
H 0.242 0.071 3.799
H -1.068 -0.731 1.930
H 2.409 -0.472 2.097
C 0.009 -0.700 1.833
H -2.370 -0.654 -0.112
C 1.641 -0.281 -0.152
C 0.644 -1.171 0.575
C 0.708 -0.264 2.884
C -0.411 1.469 -2.029
H 1.795 0.711 0.252
H -2.223 -0.612 -1.868
C -0.723 0.561 -0.846
C 0.293 -0.550 -0.751
O 2.062 -0.184 2.948
H -1.132 2.284 -2.099
C -2.131 -0.013 -0.960
H -2.876 0.782 -1.008
H 0.586 1.901 -1.941
H 0.281 -1.234 -1.592
H 2.511 -0.737 -0.602
H -0.660 1.151 0.073

Rotational constants (GHz): 3.009, 0.904, 0.823

### CC(C)[C@H]1C[C@@H]1/C=C/O, C8H14O

23
CC(C)[C@H]1C[C@@H]1/C=C/O C8H14O
H 1.006 -1.943 -0.710
C 1.110 0.230 -0.257
H 1.203 0.436 -1.319
C -2.319 -1.540 -0.474
C 0.959 -1.226 0.098
H -1.339 1.647 -1.426
C -0.235 -0.316 0.144
H -2.807 -1.272 0.465
H -0.860 -0.751 -1.826
H -2.828 0.791 -1.844
H 1.375 -1.569 1.033
O 3.515 1.612 2.293
C 2.826 0.796 1.446
H 1.543 2.211 0.602
H -2.497 1.218 -0.165
H 3.174 2.505 2.204
C 1.840 1.165 0.629
H -1.815 -2.495 -0.330
H 3.179 -0.222 1.510
C -2.039 0.879 -1.097
C -1.330 -0.454 -0.883
H -0.569 -0.031 1.136
H -3.095 -1.670 -1.228

Rotational constants (GHz): 4.011, 0.674, 0.620

### CC(C)[C@H]1C[C@@H]1/C=C\O, C8H14O

23
CC(C)[C@H]1C[C@@H]1/C=C\O C8H14O
H -1.946 0.496 0.263
C 0.936 -0.167 1.011
H 2.607 0.415 2.266
C -0.433 -0.887 -1.106
H 1.063 0.005 -2.478
H 2.953 0.465 0.534
H 0.268 -0.135 3.078
C -0.122 0.074 2.083
O -2.708 0.790 -0.248
C 0.393 0.141 -0.363
H -0.531 -1.841 -0.599
H -0.449 1.117 2.070
H -3.406 0.599 -2.137
H 1.740 -1.289 -1.382
H -0.995 -0.564 1.931
C 0.966 -0.555 -1.560
H 1.205 -1.229 1.026
C -2.584 0.295 -1.506
H 1.958 1.719 1.273
H -1.627 -0.804 -2.975
H 0.104 1.175 -0.519
C 2.190 0.653 1.288
C -1.583 -0.471 -1.948

Rotational constants (GHz): 2.500, 1.092, 0.839

### COc1c[nH]c(N)n1, C4H7N3O

15
COc1c[nH]c(N)n1 C4H7N3O
C 0.595 0.640 -1.079
H 2.557 -0.058 -1.312
H -2.296 -0.999 2.682
C 1.371 -0.960 0.234
H -1.749 0.575 2.049
O -0.605 -1.101 1.609
C 0.112 -0.579 0.595
N -0.376 0.409 -0.224
N 1.664 -0.153 -0.867
H 0.769 1.270 -2.983
N 0.591 1.630 -2.058
H -0.297 2.108 -2.046
C -1.867 -0.485 1.829
H -2.511 -0.594 0.959
H 2.043 -1.703 0.613

Rotational constants (GHz): 4.805, 1.524, 1.168